A relaxed molecule: calculated positions (Å); atoms in the order of the SMILES, hydrogens last

# OC[C@H]([SiH3])CC1CC1

22
OC[C@H]([SiH3])CC1CC1
O -1.730 -1.451 -0.718
C -1.501 -0.093 -1.057
C -0.982 0.758 0.100
Si -1.260 2.580 -0.268
C 0.498 0.513 0.436
C 0.841 -0.886 0.894
C 2.278 -1.305 0.908
C 1.336 -1.914 -0.096
H -0.894 -1.813 -0.415
H -2.468 0.277 -1.397
H -0.806 -0.017 -1.902
H -1.592 0.519 0.979
H -0.759 3.406 0.849
H -0.531 2.962 -1.497
H -2.697 2.853 -0.469
H 1.111 0.750 -0.441
H 0.805 1.210 1.220
H 0.230 -1.264 1.704
H 2.624 -1.930 1.716
H 3.003 -0.594 0.538
H 1.059 -2.949 0.044
H 1.439 -1.605 -1.127